Calculated isomers (isolated molecules, 298.15 K):

**C7H9NO3 (±0.2 kcal/mol)**

isomer: relative enthalpy (kcal/mol)
C=C[C@@H](N/C=C/C=O)C(=O)O: 2.9
C=C[C@@H](N/C=C\C=O)C(=O)O: 0.0

**C12H11N (±0.6 kcal/mol)**

C=Cc1cc(N)cc2ccccc12: 11.1
c1ccc2c3c(ccc2c1)CCN3: 2.4
c1ccc2c3c(ncc2c1)CCC3: 0.0

**C6H15NOSSi (±0.5 kcal/mol)**

CSC[C@@H](N=O)[Si](C)(C)C: 67.4
CSC/C(=N/O)[Si](C)(C)C: 50.9
C[Si](C)(C)CC(=S)OCN: 15.9
C[Si](C)(C)CC(=O)NCS: 0.8
C[Si](C)(C)CSCC(N)=O: 0.0

**C5H5BrN2 (±0.4 kcal/mol)**

Nc1cnccc1Br: 5.7
Nc1ccc(Br)cn1: 1.1
Nc1cc(Br)ccn1: 0.0

**C9H13BClNO2 (±0.6 kcal/mol)**

Nc1ccc([C@@H](Cl)CCB(O)O)cc1: 0.2
Nc1ccc(CC[C@@H](Cl)B(O)O)cc1: 0.0

**C18H30N4O2 (±1 kcal/mol)**

O=C([C@@H]1CCNC1)[C@@H](CCCn1cnnc1)[C@H]1CC[C@H](CO)CC1: 0.6
COCC(C)(C)c1ncc([C@@H](O)[C@@H]2CCNC[C@@H]3CCN[C@@H]32)cn1: 0.0